Heats of reaction (calculated, gas phase, 298.15 K, from a machine-learned potential, ±0.02 eV)

reaction	type	heat of reaction (eV)	Gibbs energy of reaction (eV)
NC(=O)C[N+](=O)[O-] ⇌ N#CC[N+](=O)[O-] + water (O)	reverse of the addition of water to the C≡N bond	1.087	0.591
hydrogen cyanide (C#N) + CC[N+](=O)[O-] ⇌ N#CC[N+](=O)[O-] + methane (C)	reverse of the exchange of groups with methane	0.093	0.108
acetonitrile (CC#N) + nitromethane (C[N+](=O)[O-]) ⇌ N#CC[N+](=O)[O-] + methane (C)	reverse of the exchange of groups with methane	0.353	0.419
N#CCN + 2 water (O) ⇌ N#CC[N+](=O)[O-] + 3 hydrogen ([H][H])	reverse of the reduction of the nitro group with hydrogen	4.885	4.726